**Conformers, computed (isolated molecules, atoms numbered as in the SMILES, hydrogens last, machine-learned potential, ±0.1 kcal/mol)**

Cc1ccn([C@@H](C)C(F)(F)F)c1

conformer: shape | ΔE (kcal/mol)
- 1: C4-N5-C6-C7 137°; N5-C6-C8-F9 -67° | 0.00
- 2: C4-N5-C6-C7 -48°; N5-C6-C8-F9 54° | 0.06

Cc1ccn(CN(C#N)[C@@H]2CC[C@@H](C(=O)O)C2)c1

- 1: C4-N5-C6-N7 102°; N5-C6-N7-C8 84°; C6-N7-C10-C11 -158°; C12-C13-C14-O15 93°; C13-C14-O16-H32 177° | 0.00
- 2: C4-N5-C6-N7 -70°; N5-C6-N7-C8 83°; C6-N7-C10-C11 -158°; C12-C13-C14-O15 91°; C13-C14-O16-H32 177° | 0.11
- 3: C4-N5-C6-N7 69°; N5-C6-N7-C8 -85°; C6-N7-C10-C11 -87°; C12-C13-C14-O15 96°; C13-C14-O16-H32 177° | 0.20
- 4: C4-N5-C6-N7 -99°; N5-C6-N7-C8 -85°; C6-N7-C10-C11 -87°; C12-C13-C14-O15 37°; C13-C14-O16-H32 -177° | 0.45
- 5: C4-N5-C6-N7 102°; N5-C6-N7-C8 85°; C6-N7-C10-C11 -69°; C12-C13-C14-O15 92°; C13-C14-O16-H32 177° | 1.55